Computed conformers (gas phase, atoms numbered as in the SMILES, hydrogens last, ±0.1 kcal/mol)

C=C(C)/C=N\CN:

conformer: shape, energy above the lowest (kcal/mol)
- 1: C1-C2-C4-N5 -44°; C4-N5-C6-N7 -146°; N5-C6-N7-H16 -52°, 0.00
- 2: C1-C2-C4-N5 180°; C4-N5-C6-N7 -179°; N5-C6-N7-H16 57°, 0.48
- 3: C1-C2-C4-N5 -175°; C4-N5-C6-N7 -108°; N5-C6-N7-H16 -55°, 1.82
- 4: C1-C2-C4-N5 47°; C4-N5-C6-N7 -97°; N5-C6-N7-H16 -170°, 1.83
- 5: C1-C2-C4-N5 -46°; C4-N5-C6-N7 -143°; N5-C6-N7-H16 -171°, 2.13

Nc1ccc(/C=C/OCCc2ccccc2)cc1:

- 1: H19-N1-C2-C3 156°; C4-C5-C6-C7 23°; C6-C7-O8-C9 1°; C7-O8-C9-C10 179°; O8-C9-C10-C11 180°, 0.00
- 2: H19-N1-C2-C3 26°; C4-C5-C6-C7 -157°; C6-C7-O8-C9 2°; C7-O8-C9-C10 177°; O8-C9-C10-C11 -67°, 0.40
- 3: H19-N1-C2-C3 -29°; C4-C5-C6-C7 13°; C6-C7-O8-C9 0°; C7-O8-C9-C10 179°; O8-C9-C10-C11 67°, 0.47
- 4: H19-N1-C2-C3 157°; C4-C5-C6-C7 -23°; C6-C7-O8-C9 -171°; C7-O8-C9-C10 84°; O8-C9-C10-C11 -68°, 0.70
- 5: H19-N1-C2-C3 -27°; C4-C5-C6-C7 -160°; C6-C7-O8-C9 -1°; C7-O8-C9-C10 -81°; O8-C9-C10-C11 178°, 0.97

Nc1ccc(/C=C\OCCc2ccccc2)cc1:

- 1: H19-N1-C2-C3 156°; C4-C5-C6-C7 5°; C6-C7-O8-C9 -152°; C7-O8-C9-C10 -174°; O8-C9-C10-C11 -58°, 0.00
- 2: H19-N1-C2-C3 -28°; C4-C5-C6-C7 -174°; C6-C7-O8-C9 -162°; C7-O8-C9-C10 -174°; O8-C9-C10-C11 -60°, 0.03
- 3: H19-N1-C2-C3 155°; C4-C5-C6-C7 164°; C6-C7-O8-C9 -152°; C7-O8-C9-C10 96°; O8-C9-C10-C11 -59°, 0.06
- 4: H19-N1-C2-C3 -155°; C4-C5-C6-C7 -10°; C6-C7-O8-C9 -156°; C7-O8-C9-C10 98°; O8-C9-C10-C11 -62°, 0.06
- 5: H19-N1-C2-C3 -28°; C4-C5-C6-C7 -2°; C6-C7-O8-C9 177°; C7-O8-C9-C10 173°; O8-C9-C10-C11 -179°, 0.62

C=C(C)C(=O)/C=C\[C@H](O)c1ccc(N)cc1:

- 1: C1-C2-C4-O5 -169°; C2-C4-C6-C7 -152°; C6-C7-C8-O9 -80°; C7-C8-O9-H25 68°; C7-C8-C10-C11 -73°; hydrogen bond O9-H···O5 2.01 Å, 0.00
- 2: C1-C2-C4-O5 165°; C2-C4-C6-C7 158°; C6-C7-C8-O9 -139°; C7-C8-O9-H25 -172°; C7-C8-C10-C11 76°, 0.76
- 3: C1-C2-C4-O5 174°; C2-C4-C6-C7 136°; C6-C7-C8-O9 74°; C7-C8-O9-H25 -59°; C7-C8-C10-C11 141°; hydrogen bond O9-H···O5 1.93 Å, 0.90
- 4: C1-C2-C4-O5 -165°; C2-C4-C6-C7 -154°; C6-C7-C8-O9 21°; C7-C8-O9-H25 -59°; C7-C8-C10-C11 -121°; hydrogen bond O9-H···O5 1.86 Å, 1.03
- 5: C1-C2-C4-O5 -166°; C2-C4-C6-C7 176°; C6-C7-C8-O9 -149°; C7-C8-O9-H25 -174°; C7-C8-C10-C11 -103°, 1.32

CC(C)c1c[nH]c2ccccc12:

- 1: C1-C2-C4-C5 -117°, 0.00
- 2: C1-C2-C4-C5 62°, 0.69

C#Cc1ccn([C@H](C(=O)NN)C(C)C)c1/C=N/O:

- 1: C5-N6-C7-C8 78°; N6-C7-C8-O9 -82°; C7-C8-N10-N11 -169°; C8-N10-N11-H24 33°; N6-C7-C12-C13 -56°; hydrogen bond N10-H···N17 2.19 Å, 0.00
- 2: C5-N6-C7-C8 -123°; N6-C7-C8-O9 -156°; C7-C8-N10-N11 -174°; C8-N10-N11-H24 -71°; N6-C7-C12-C13 -153°, 3.63
- 3: C5-N6-C7-C8 37°; N6-C7-C8-O9 -69°; C7-C8-N10-N11 -174°; C8-N10-N11-H24 36°; N6-C7-C12-C13 56°, 3.76
- 4: C5-N6-C7-C8 55°; N6-C7-C8-O9 -56°; C7-C8-N10-N11 -175°; C8-N10-N11-H24 32°; N6-C7-C12-C13 62°, 4.14
- 5: C5-N6-C7-C8 -133°; N6-C7-C8-O9 -152°; C7-C8-N10-N11 -172°; C8-N10-N11-H24 -69°; N6-C7-C12-C13 -60°, 5.83